**Enthalpies of homolysis of Nc1cc(F)cc(C=O)c1, calculated (gas phase, 298.15 K, machine-learned potential, ±2 kJ/mol)**

bond: radicals formed; enthalpy of homolysis (kJ/mol)
C-F: Nc1c[c]cc(C=O)c1 + [F]; 528
C-H: Nc1cc(F)[c]c(C=O)c1 + [H]; 490
C-H: Nc1[c]c(C=O)cc(F)c1 + [H]; 487
C-H: Nc1[c]c(F)cc(C=O)c1 + [H]; 485
C-N: [NH2] + O=Cc1c[c]cc(F)c1; 442
C-C: Nc1c[c]cc(F)c1 + [CH]=O; 414
N-H: [NH]c1cc(F)cc(C=O)c1 + [H]; 389
C-H: Nc1cc(F)cc([C]=O)c1 + [H]; 382